Reaction thermochemistry (calculated, isolated molecules, 298.15 K, machine-learned potential, ±0.04 eV)

reaction	type	heat of reaction (eV)
COCC=CC(C=O)c1ccccc1 + chlorine, ClCl = COC(Cl)C=CC(C=O)c1ccccc1 + hydrogen chloride, Cl	chlorination of a saturated carbon	-1.480
COCC=CC(C=O)c1ccccc1 + nitric acid, O[N+](=O)[O-] = COCC=CC(C=O)c1cccc([N+](=O)[O-])c1 + water, O	nitration of the aromatic ring with nitric acid	-1.290
COCC=CC(C=O)c1ccccc1 + water, O = COCC(O)CC(C=O)c1ccccc1	addition of water to the C=C bond	-0.617
COCC=CC(C=O)c1ccccc1 + hydrogen bromide, Br = COCC(Br)CC(C=O)c1ccccc1	addition of hydrogen bromide to the C=C bond	-0.860